# Calculated electron affinities of radicals (gas phase, 298.15 K, machine-learned potential, ±0.02 eV)

radical: anion | electron affinity (eV)
COC([CH]C(N)=O)=NCC(F)(F)F: COC([CH-]C(N)=O)=NCC(F)(F)F | 2.586
COC(CC([NH])=O)=NCC(F)(F)F: COC(CC([NH-])=O)=NCC(F)(F)F | 3.442
COC([CH]C(N)=O)=NCCCl: COC([CH-]C(N)=O)=NCCCl | 2.331
COC(CC([NH])=O)=NCCCl: COC(CC([NH-])=O)=NCCCl | 3.319
COC([CH]C(N)=O)=NCOC(F)(F)F: COC([CH-]C(N)=O)=NCOC(F)(F)F | 2.636
COC(CC([NH])=O)=NCOC(F)(F)F: COC(CC([NH-])=O)=NCOC(F)(F)F | 3.512